## Torsional energies (calculated, isolated molecules, the rest relaxed at each angle, atoms numbered as in the SMILES, hydrogens last, from a machine-learned potential, ±0.4 kJ/mol)

### O=C[C@@H]1CCCO1

O1-C2-C3-C4 angle (degrees)	energy (kJ/mol)
0	2.8
15	4.7
30	7.5
45	10.7
60	11.8
75	10.5
90	7.9
105	6.2
120	6.8
135	10.0
150	14.7
165	19.3
180	20.0
195	15.4
210	9.7
225	5.1
240	1.9
255	0.2
270	0.0
285	1.0
300	2.2
315	1.3
330	0.9
345	1.5

### COC(=O)[C@@H](C)Br

C1-O2-C3-O4 angle (degrees)	energy (kJ/mol)
0	0.0
15	4.7
30	14.9
45	28.2
60	41.2
75	51.5
90	56.5
105	57.0
120	51.2
135	43.0
150	36.1
165	32.1
180	31.5
195	34.2
210	38.2
225	43.8
240	50.4
255	55.8
270	53.8
285	43.9
300	32.1
315	20.2
330	9.3
345	1.8

### C=C[C@@H]1C(=O)NC(=O)[C@@H]1Br

C1-C2-C3-C4 angle (degrees)	energy (kJ/mol)
0	3.9
15	5.0
30	7.1
45	10.4
60	15.3
75	20.7
90	23.3
105	20.6
120	14.7
135	8.9
150	5.6
165	5.2
180	5.8
195	4.6
210	2.1
225	0.3
240	0.0
255	1.1
270	3.2
285	5.2
300	6.1
315	5.8
330	4.7
345	3.9